Reaction enthalpies from bond strengths (computed, isolated molecules, 298.15 K, bond dissociation enthalpies in kJ/mol, ±2 kJ/mol)

O=C(Cc1cccs1)ON=CS + hydrogen, [H][H] -> N=CS + 2-carboxymethylthiophene, O=C(O)Cc1cccs1
Broken: N-O in O=C(Cc1cccs1)ON=CS 217.8, H-H in hydrogen, [H][H] 435.4
Formed: N-H in N=CS 382.0, O-H in 2-carboxymethylthiophene, O=C(O)Cc1cccs1 456.7
ΔH = 653.2 - 838.7 = -185.5 kJ/mol